Relaxed molecules: calculated positions (Å); atoms in the order of the SMILES, hydrogens last

N#C[C@](O)(CC(=O)O)OC(F)(F)F

{"atoms": ["N", "C", "C", "O", "C", "C", "O", "O", "O", "C", "F", "F", "F", "H", "H", "H", "H"],
 "positions": [[0.81, -2.657, 1.802], [0.43, -1.696, 1.288], [-0.059, -0.525, 0.519], [-1.2, -0.071, 1.126], [-0.252, -0.946, -0.937], [-0.853, 0.167, -1.752], [-1.589, 1.021, -1.317], [-0.513, 0.086, -3.038], [0.981, 0.466, 0.444], [1.199, 1.254, 1.53], [0.307, 2.234, 1.62], [1.177, 0.572, 2.667], [2.393, 1.8, 1.382], [-1.619, 0.544, 0.5], [-0.937, -1.794, -0.965], [0.697, -1.257, -1.367], [-0.97, 0.803, -3.5]]}

Double bond: C6=O7
Triple bond: N1#C2

C#C/C(C)=C\Br

{"atoms": ["C", "C", "C", "C", "C", "Br", "H", "H", "H", "H", "H"],
 "positions": [[0.438, 1.871, 1.514], [0.31, 0.954, 0.741], [0.094, -0.135, -0.155], [-1.286, -0.734, -0.186], [1.064, -0.617, -0.942], [2.811, 0.058, -0.979], [0.574, 2.682, 2.187], [-1.335, -1.552, -0.902], [-2.018, 0.023, -0.463], [-1.555, -1.11, 0.801], [0.901, -1.44, -1.618]]}

Double bond: C3=C5
Triple bond: C1#C2

C#CCCC(=S)c1ccc(OC)cc1

{"atoms": ["C", "C", "C", "C", "C", "S", "C", "C", "C", "C", "O", "C", "C", "C", "H", "H", "H", "H", "H", "H", "H", "H", "H", "H", "H", "H"],
 "positions": [[1.859, 3.529, -3.672], [1.886, 2.569, -2.944], [1.911, 1.433, -2.027], [1.908, 1.892, -0.559], [1.881, 0.704, 0.371], [3.284, 0.199, 1.046], [0.592, 0.025, 0.584], [0.514, -1.137, 1.359], [-0.688, -1.795, 1.571], [-1.858, -1.294, 0.998], [-3.079, -1.857, 1.138], [-3.161, -3.041, 1.913], [-1.805, -0.136, 0.219], [-0.6, 0.509, 0.018], [1.84, 4.367, -4.323], [1.052, 0.79, -2.224], [2.805, 0.835, -2.205], [1.053, 2.546, -0.385], [2.812, 2.465, -0.368], [1.421, -1.524, 1.8], [-0.701, -2.688, 2.176], [-2.555, -3.836, 1.478], [-4.206, -3.333, 1.899], [-2.846, -2.86, 2.941], [-2.72, 0.238, -0.216], [-0.598, 1.403, -0.588]]}

Double bond: C5=S6
Triple bond: C1#C2
Aromatic bonds: C7:C8, C7:C14, C8:C9, C9:C10, C10:C13, C13:C14

C=C(C)CSSCC(F)(F)F

{"atoms": ["C", "C", "C", "C", "S", "S", "C", "C", "F", "F", "F", "H", "H", "H", "H", "H", "H", "H", "H", "H"],
 "positions": [[2.096, -0.14, -0.895], [1.265, 0.887, -0.699], [0.28, 1.346, -1.732], [1.263, 1.621, 0.603], [-0.248, 1.328, 1.592], [-0.05, -0.623, 2.111], [-0.878, -1.517, 0.774], [-2.371, -1.632, 0.951], [-2.694, -2.283, 2.069], [-2.976, -0.444, 0.985], [-2.899, -2.317, -0.076], [2.795, -0.449, -0.13], [2.101, -0.685, -1.829], [-0.738, 1.307, -1.341], [0.474, 2.383, -2.011], [0.335, 0.732, -2.628], [1.254, 2.703, 0.451], [2.123, 1.36, 1.215], [-0.468, -2.527, 0.769], [-0.663, -1.046, -0.18]]}

Double bond: C1=C2

O/C(=C/Cl)COc1ccccc1

{"atoms": ["O", "C", "C", "Cl", "C", "O", "C", "C", "C", "C", "C", "C", "H", "H", "H", "H", "H", "H", "H", "H", "H"],
 "positions": [[2.391, 0.036, 1.539], [1.877, 1.123, 0.907], [2.643, 1.795, 0.047], [2.079, 3.202, -0.777], [0.477, 1.486, 1.308], [-0.298, 0.313, 1.513], [-0.761, -0.341, 0.396], [-1.562, -1.452, 0.651], [-2.079, -2.183, -0.406], [-1.801, -1.815, -1.721], [-1.002, -0.709, -1.962], [-0.473, 0.039, -0.91], [1.647, -0.456, 1.906], [3.655, 1.501, -0.178], [0.494, 1.98, 2.279], [0.013, 2.153, 0.584], [-1.772, -1.72, 1.677], [-2.703, -3.043, -0.204], [-2.204, -2.387, -2.545], [-0.776, -0.413, -2.977], [0.157, 0.888, -1.126]]}

Double bond: C2=C3
Aromatic bonds: C7:C8, C7:C12, C8:C9, C9:C10, C10:C11, C11:C12

N#CC[C@H]1CC[C@H](C2CCC2)C1=O

{"atoms": ["N", "C", "C", "C", "C", "C", "C", "C", "C", "C", "C", "C", "O", "H", "H", "H", "H", "H", "H", "H", "H", "H", "H", "H", "H", "H", "H", "H"],
 "positions": [[5.308, -0.064, 1.535], [4.224, 0.326, 1.621], [2.839, 0.789, 1.695], [2.011, 0.26, 0.532], [1.811, -1.251, 0.446], [0.549, -1.384, -0.414], [-0.375, -0.274, 0.096], [-1.415, 0.223, -0.881], [-2.512, 1.199, -0.4], [-3.504, 0.46, -1.324], [-2.54, -0.747, -1.312], [0.588, 0.81, 0.562], [0.29, 1.926, 0.914], [2.413, 0.454, 2.642], [2.82, 1.878, 1.698], [2.45, 0.612, -0.409], [2.673, -1.77, 0.034], [1.624, -1.653, 1.446], [0.796, -1.195, -1.462], [0.096, -2.37, -0.355], [-0.886, -0.623, 1.004], [-0.921, 0.631, -1.768], [-2.743, 1.02, 0.65], [-2.347, 2.262, -0.548], [-3.545, 0.922, -2.31], [-4.518, 0.303, -0.965], [-2.781, -1.431, -0.498], [-2.407, -1.316, -2.23]]}

Double bond: C12=O13
Triple bond: N1#C2

O=C(O)C(=O)[N+](=O)[O-]

{"atoms": ["O", "C", "O", "C", "O", "N", "O", "O", "H"],
 "positions": [[1.953, -0.155, -0.07], [0.912, 0.373, 0.184], [0.647, 1.188, 1.199], [-0.299, 0.223, -0.729], [-0.571, 0.868, -1.676], [-1.171, -0.978, -0.322], [-0.81, -1.532, 0.706], [-2.113, -1.249, -1.029], [1.45, 1.262, 1.734]]}

Double bonds: O1=C2, C4=O5, N6=O7

OC[C@H](O)Cc1ccc(F)cc1

{"atoms": ["O", "C", "C", "O", "C", "C", "C", "C", "C", "F", "C", "C", "H", "H", "H", "H", "H", "H", "H", "H", "H", "H", "H"],
 "positions": [[-0.408, 3.373, 2.263], [-0.464, 2.943, 0.921], [-0.259, 1.45, 0.807], [1.028, 1.205, 1.363], [-0.343, 0.971, -0.64], [-0.101, -0.509, -0.747], [-1.13, -1.418, -0.5], [-0.907, -2.789, -0.536], [0.369, -3.241, -0.82], [0.594, -4.565, -0.859], [1.418, -2.376, -1.07], [1.171, -1.007, -1.03], [0.4, 3.006, 2.632], [-1.446, 3.215, 0.539], [0.298, 3.447, 0.314], [-1.022, 0.942, 1.407], [1.18, 0.256, 1.374], [-1.33, 1.219, -1.034], [0.399, 1.515, -1.228], [-2.124, -1.05, -0.279], [-1.699, -3.499, -0.354], [2.398, -2.771, -1.292], [1.98, -0.317, -1.229]]}

Aromatic bonds: C6:C7, C6:C12, C7:C8, C8:C9, C9:C11, C11:C12